Reaction enthalpies from bond strengths (calculated, gas phase, 298.15 K, bond dissociation enthalpies in kcal/mol, machine-learned potential, ±0.5 kcal/mol)

COc1noc(C)n1 + CCl (chloromethane) → CC (ethane) + COc1noc(Cl)n1; broken C-C in COc1noc(C)n1 114.6, C-Cl in CCl (chloromethane) 83.6; formed C-C in CC (ethane) 90.0, C-Cl in COc1noc(Cl)n1 99.2; ΔH 198.2 - 189.2 = 9.0 kcal/mol